**Bonds broken and formed (computed, gas phase, 298.15 K, bond dissociation enthalpies in kcal/mol, ±0.6 kcal/mol)**

CC(=O)Nc1ccccc1[N+](=O)[O-] + O → CC(=O)NO + O=[N+]([O-])c1ccccc1: ΔH 45.2 kcal/mol
  broken: N-C in CC(=O)Nc1ccccc1[N+](=O)[O-] 112.5, O-H in O 118.6
  formed: N-O in CC(=O)NO 70.3, C-H in O=[N+]([O-])c1ccccc1 115.6

CC(=O)Oc1ccccc1C#N + Cl → CCl + N#Cc1ccccc1OC=O: ΔH 15.9 kcal/mol
  broken: C-C in CC(=O)Oc1ccccc1C#N 95.7, Cl-H in Cl 103.0
  formed: C-Cl in CCl 83.6, C-H in N#Cc1ccccc1OC=O 99.2

CC(=O)Oc1ccccc1C(C)=O + CCl → C + CC(=O)Oc1cccc(Cl)c1C(C)=O: ΔH -2.5 kcal/mol
  broken: H-C in CC(=O)Oc1ccccc1C(C)=O 111.3, C-Cl in CCl 83.6
  formed: H-C in C 104.7, C-Cl in CC(=O)Oc1cccc(Cl)c1C(C)=O 92.7

CC(=O)Oc1ccccc1C(N)=O + C → CC(=O)Oc1ccccc1C + NC=O: ΔH 6.7 kcal/mol
  broken: C-C in CC(=O)Oc1ccccc1C(N)=O 101.4, C-H in C 104.7
  formed: C-C in CC(=O)Oc1ccccc1C 105.6, C-H in NC=O 93.8